Molecules relaxed and distorted, computed positions (nm). Atoms in the order of the SMILES, hydrogens last

# CP(C)c1ccc(Br)[nH]1

Relaxed:
C1: at (-0.0166, -0.0167, 0.2372)
P2: at (0.0954, -0.0670, 0.1008)
C3: at (0.2027, 0.0820, 0.0946)
C4: at (-0.0111, -0.0359, -0.0419)
C5: at (-0.0862, 0.0723, -0.0837)
C6: at (-0.1503, 0.0384, -0.2055)
C7: at (-0.1119, -0.0903, -0.2344)
Br8: at (-0.1567, -0.1995, -0.3783)
N9: at (-0.0287, -0.1347, -0.1366)
H10: at (-0.0973, -0.0892, 0.2464)
H11: at (0.0396, -0.0158, 0.3306)
H12: at (-0.0594, 0.0822, 0.2204)
H13: at (0.2645, 0.0847, 0.1843)
H14: at (0.2683, 0.0757, 0.0079)
H15: at (0.1443, 0.1738, 0.0885)
H16: at (-0.0943, 0.1666, -0.0320)
H17: at (-0.2159, 0.0993, -0.2651)
H18: at (0.0135, -0.2258, -0.1331)

340.2 kJ/mol higher:
C1: at (-0.0156, -0.0157, 0.2267)
P2: at (0.1123, -0.0816, 0.0996)
C3: at (0.1974, 0.0834, 0.0946)
C4: at (-0.0049, -0.0336, -0.0485)
C5: at (-0.0721, 0.0764, -0.0873)
C6: at (-0.1624, 0.0363, -0.2114)
C7: at (-0.1232, -0.0754, -0.2306)
Br8: at (-0.1553, -0.2027, -0.3835)
N9: at (-0.0198, -0.1300, -0.1293)
H10: at (-0.0919, -0.0875, 0.2475)
H11: at (0.0412, -0.0130, 0.3328)
H12: at (-0.0618, 0.0745, 0.2158)
H13: at (0.2663, 0.0784, 0.1885)
H14: at (0.2640, 0.0835, 0.0079)
H15: at (0.1352, 0.1717, 0.0818)
H16: at (-0.1012, 0.1658, -0.0267)
H17: at (-0.2196, 0.0988, -0.2709)
H18: at (-0.0005, -0.2364, -0.1371)

# O=C(/C=C(/O)C(F)F)COc1ccccc1

Relaxed:
O1: at (0.0650, -0.1392, 0.2314)
C2: at (0.0772, -0.1292, 0.1105)
C3: at (0.1690, -0.0375, 0.0430)
C4: at (0.2422, 0.0551, 0.1073)
O5: at (0.3258, 0.1342, 0.0385)
C6: at (0.2402, 0.0772, 0.2568)
F7: at (0.2761, 0.2073, 0.2801)
F8: at (0.3345, 0.0003, 0.3156)
C9: at (-0.0046, -0.2220, 0.0215)
O10: at (-0.0253, -0.1752, -0.1097)
C11: at (-0.1122, -0.0707, -0.1251)
C12: at (-0.1347, -0.0304, -0.2567)
C13: at (-0.2206, 0.0750, -0.2828)
C14: at (-0.2851, 0.1412, -0.1784)
C15: at (-0.2623, 0.1004, -0.0479)
C16: at (-0.1760, -0.0056, -0.0199)
H17: at (0.1775, -0.0436, -0.0645)
H18: at (0.3608, 0.2019, 0.0976)
H19: at (0.1441, 0.0578, 0.3027)
H20: at (0.0520, -0.3147, 0.0111)
H21: at (-0.0984, -0.2444, 0.0726)
H22: at (-0.0842, -0.0831, -0.3363)
H23: at (-0.2376, 0.1055, -0.3851)
H24: at (-0.3520, 0.2235, -0.1990)
H25: at (-0.3115, 0.1509, 0.0340)
H26: at (-0.1600, -0.0348, 0.0828)

37.1 kJ/mol higher:
O1: at (0.0650, -0.1392, 0.2314)
C2: at (0.0772, -0.1292, 0.1105)
C3: at (0.1690, -0.0375, 0.0430)
C4: at (0.2422, 0.0551, 0.1073)
O5: at (0.3258, 0.1342, 0.0385)
C6: at (0.2402, 0.0772, 0.2568)
F7: at (0.2761, 0.2073, 0.2801)
F8: at (0.3345, 0.0003, 0.3156)
C9: at (-0.0046, -0.2220, 0.0215)
O10: at (-0.0253, -0.1752, -0.1097)
C11: at (-0.1122, -0.0707, -0.1251)
C12: at (-0.1347, -0.0304, -0.2567)
C13: at (-0.2206, 0.0750, -0.2828)
C14: at (-0.2851, 0.1412, -0.1784)
C15: at (-0.2623, 0.1004, -0.0479)
C16: at (-0.1760, -0.0056, -0.0199)
H17: at (0.1775, -0.0436, -0.0645)
H18: at (0.3608, 0.2019, 0.0976)
H19: at (0.1441, 0.0578, 0.3027)
H20: at (0.0520, -0.3147, 0.0111)
H21: at (-0.0984, -0.2444, 0.0726)
H22: at (-0.0842, -0.0831, -0.3363)
H23: at (-0.2376, 0.1055, -0.3851)
H24: at (-0.3520, 0.2235, -0.1990)
H25: at (-0.3055, 0.1449, 0.0241)
H26: at (-0.1600, -0.0348, 0.0828)